**Reaction energies, calculated (gas phase, 298.15 K, machine-learned potential, ±0.8 kcal/mol)**

reaction: heat of reaction (kcal/mol)
- COCC=Cc1cccc(OC(C)=O)c1 + water, O -> acetic acid, CC(=O)O + COCC=Cc1cccc(O)c1: -2.2
- COCC=Cc1cccc(OC(C)=O)c1 + chlorine, ClCl -> COC(Cl)C=Cc1cccc(OC(C)=O)c1 + hydrogen chloride, Cl: -33.8
- COCC=Cc1cccc(OC(C)=O)c1 + hydrogen bromide, Br -> COCCC(Br)c1cccc(OC(C)=O)c1: -16.0
- COCC=Cc1cccc(OC(C)=O)c1 + nitric acid, O[N+](=O)[O-] -> COCC=Cc1ccc([N+](=O)[O-])c(OC(C)=O)c1 + water, O: -27.3
- COCC=Cc1cccc(S(C)(=O)=O)c1 + chlorine, ClCl -> COCC=Cc1ccc(Cl)c(S(C)(=O)=O)c1 + hydrogen chloride, Cl: -25.0
- COCC=Cc1cccc(S(C)(=O)=O)c1 + water, O -> COCCC(O)c1cccc(S(C)(=O)=O)c1: -10.2
- COCC=Cc1cccc(S(C)(=O)=O)c1 + nitric acid, O[N+](=O)[O-] -> COCC=Cc1cccc(S(C)(=O)=O)c1[N+](=O)[O-] + water, O: -21.4
- COCC=Cc1cccc(S(C)(=O)=O)c1 + chlorine, ClCl -> COC(Cl)C=Cc1cccc(S(C)(=O)=O)c1 + hydrogen chloride, Cl: -33.5
- COCC=Cc1cccc([N+](=O)[O-])c1 + hydrogen chloride, Cl -> COCCC(Cl)c1cccc([N+](=O)[O-])c1: -13.8
- COCC=Cc1cccc([N+](=O)[O-])c1 + chlorine, ClCl -> COCC=Cc1cc(Cl)cc([N+](=O)[O-])c1 + hydrogen chloride, Cl: -27.9
- COCC=Cc1cccc([N+](=O)[O-])c1 + hydrogen bromide, Br -> COCC(Br)Cc1cccc([N+](=O)[O-])c1: -17.1
- COCC=Cc1cccc([N+](=O)[O-])c1 + methane, C -> C=Cc1cccc([N+](=O)[O-])c1 + CCOC: 4.2
- COc1cccc(C=CC2CC2)c1 + methane, C -> C=Cc1cccc(OC)c1 + methylcyclopropane, CC1CC1: 5.2
- COc1cccc(C=CC2CC2)c1 + hydrogen chloride, Cl -> COc1cccc(C(Cl)CC2CC2)c1: -13.0
- COc1cccc(C=CC2CC2)c1 + chlorine, ClCl -> ClCOc1cccc(C=CC2CC2)c1 + hydrogen chloride, Cl: -30.1
- COc1cccc(C=CC2CC2)c1 + hydrogen, [H][H] -> CCCC=Cc1cccc(OC)c1: -36.2
- COc1cccc(C=CCCO)c1 + water, O -> COc1cccc(CC(O)CCO)c1: -9.2
- COc1cccc(C=CCCO)c1 + hydrogen bromide, Br -> COc1cccc(C(Br)CCCO)c1: -13.8
- COc1cccc(C=CCCO)c1 + methane, C -> CC=Cc1cccc(OC)c1 + ethanol, CCO: 3.6
- COc1cccc(C=CCCO)c1 + hydrogen bromide, Br -> COc1cccc(CC(Br)CCO)c1: -14.4
- COc1cccc(C=COC(F)(F)F)c1 + nitric acid, O[N+](=O)[O-] -> COc1cc(C=COC(F)(F)F)ccc1[N+](=O)[O-] + water, O: -23.8
- COc1cccc(C=COC(F)(F)F)c1 + water, O -> COc1cccc(CC(O)OC(F)(F)F)c1: -15.2
- COc1cccc(C=COC(F)(F)F)c1 + bromine, BrBr -> COc1cccc(C(Br)C(Br)OC(F)(F)F)c1: -22.8
- COc1cccc(C=COC(F)(F)F)c1 + 1,3-butadiene, C=CC=C -> COc1cccc(C2CC=CCC2OC(F)(F)F)c1: -40.1